Computed forces (±0.009 eV/Å), one bond to hydrogen stretched or pressed. Atoms in the order of the SMILES, hydrogens last

molecule                      bond     relaxed length (Å)  length (Å)  force on H, away from its neighbour (eV/Å)  energy above the relaxed shape (eV)
O=C(O)Cc1cccc(/C=C/C2CCC2)c1  C16–H32  1.082               0.995       3.907                                       0.156